Bond dissociation enthalpy by substituent, calculated (gas phase, 298.15 K, from a machine-learned potential, ±0.5 kcal/mol)

| substituent | molecule | product | bond dissociation enthalpy (kcal/mol) |
| --- | --- | --- | --- |
| methoxy | COCOC(=O)C(O)C(=O)O | COC[O] + O=[C]C(O)C(=O)O | 99.0 |
| mercapto | O=C(O)C(O)C(=O)OCS | O=[C]C(O)C(=O)O + [O]CS | 99.7 |
| acetyl | CC(=O)COC(=O)C(O)C(=O)O | CC(=O)C[O] + O=[C]C(O)C(=O)O | 100.0 |
| formyl | O=CCOC(=O)C(O)C(=O)O | [O]CC=O + O=[C]C(O)C(=O)O | 100.0 |
| tert-butyl | CC(C)(C)COC(=O)C(O)C(=O)O | CC(C)(C)C[O] + O=[C]C(O)C(=O)O | 101.8 |
| carbamoyl | NC(=O)COC(=O)C(O)C(=O)O | NC(=O)C[O] + O=[C]C(O)C(=O)O | 102.0 |
| isopropyl | CC(C)COC(=O)C(O)C(=O)O | CC(C)C[O] + O=[C]C(O)C(=O)O | 102.1 |
| ethyl | CCCOC(=O)C(O)C(=O)O | CCC[O] + O=[C]C(O)C(=O)O | 102.2 |